# Tautomeric equilibria (computed, gas phase, 298.15 K, machine-learned potential, ±1.9 kJ/mol)

tautomer A: tautomer B, ΔH (A to B) (kJ/mol), ΔG (A to B) (kJ/mol)
- O=[N+]([O-])c1ccc(C2=C(O)NC2)cc1: O=C1NCC1c1ccc([N+](=O)[O-])cc1, -102.3, -102.3
- O=[N+]([O-])c1ccc(C2CN=C2O)cc1: O=C1NCC1c1ccc([N+](=O)[O-])cc1, -65.2, -66.3
- OC1=C(c2ccccc2)CN1: O=C1NCC1c1ccccc1, -108.5, -108.3
- OC1=NCC1c1ccccc1: O=C1NCC1c1ccccc1, -64.2, -65.4
- OC1=C(c2ccco2)CN1: O=C1NCC1c1ccco1, -105.7, -106.4
- OC1=NCC1c1ccco1: O=C1NCC1c1ccco1, -66.8, -68.2
- OC1=C(c2cccs2)CN1: O=C1NCC1c1cccs1, -108.5, -108.5
- OC1=NCC1c1cccs1: O=C1NCC1c1cccs1, -67.0, -68.3
- C#CC1CC=C(O)N1: C#CC1CCC(=O)N1, -109.2, -109.1
- C#CC1CCC(O)=N1: C#CC1CCC(=O)N1, -47.4, -47.8
- C#CCC1CCC(O)=N1: C#CCC1CCC(=O)N1, -47.1, -48.2
- C#CCC1CC=C(O)N1: C#CCC1CCC(=O)N1, -108.8, -109.7
- C=CC1CCC(O)=N1: C=CC1CCC(=O)N1, -51.0, -51.8
- C=CC1CC=C(O)N1: C=CC1CCC(=O)N1, -112.5, -112.8
- CC(=O)CC1CC=C(O)N1: CC(=O)CC1CCC(=O)N1, -114.2, -113.3
- CC(O)=CC1CC=C(O)N1: CC(=O)CC1CCC(=O)N1, -144.7, -147.8
- CC(O)=CC1CCC(O)=N1: CC(=O)CC1CCC(=O)N1, -80.6, -83.8
- C=C(O)CC1CCC(O)=N1: CC(=O)CC1CCC(=O)N1, -88.6, -93.3
- C=C(O)NC1CCC(O)=N1: CC(=O)NC1CCC(=O)N1, -148.4, -153.4
- CC(=O)NC1CC=C(O)N1: CC(=O)NC1CCC(=O)N1, -105.7, -106.7
- CC(O)=NC1CCC(O)=N1: CC(=O)NC1CCC(=O)N1, -86.1, -91.2
- C=C(O)NC1CC=C(O)N1: CC(=O)NC1CCC(=O)N1, -205.0, -210.2
- C=C(O)OC1CCC(=O)N1: CC(=O)OC1CCC(=O)N1, -113.2, -115.9
- CC(=O)OC1CCC(O)=N1: CC(=O)OC1CCC(=O)N1, -60.8, -60.0
- C=C(O)OC1CC=C(O)N1: CC(=O)OC1CCC(=O)N1, -221.2, -224.4
- CC(=O)OC1CC=C(O)N1: CC(=O)OC1CCC(=O)N1, -116.4, -115.5
- CC(C)C1CC=C(O)N1: CC(C)C1CCC(=O)N1, -110.8, -111.0
- CC(C)C1CCC(O)=N1: CC(C)C1CCC(=O)N1, -47.2, -47.9
- COC(O)=C1CCC(O)=N1: COC(=O)C1CCC(=O)N1, -134.9, -132.8
- COC(O)=C1CC=C(O)N1: COC(=O)C1CCC(=O)N1, -216.3, -213.7
- COC(O)=C1CCC(=O)N1: COC(=O)C1CCC(=O)N1, -104.9, -100.7
- COC(=O)C1CC=C(O)N1: COC(=O)C1CCC(=O)N1, -103.8, -104.4